Reaction enthalpies from bond strengths, calculated (gas phase, 298.15 K, bond dissociation enthalpies in kJ/mol, machine-learned potential, ±2 kJ/mol)

CC(=O)c1cscc1CO + CCl -> Cc1cscc1CO + CC(=O)Cl; broken C-C in CC(=O)c1cscc1CO 436, C-Cl in CCl 350; formed C-C in Cc1cscc1CO 448, C-Cl in CC(=O)Cl 352; ΔH 786 - 800 = -14 kJ/mol

ClC=Cc1ccncc1 + CCl -> Cc1ccncc1 + ClC=CCl; broken C-C in ClC=Cc1ccncc1 486, C-Cl in CCl 350; formed C-C in Cc1ccncc1 432, C-Cl in ClC=CCl 395; ΔH 836 - 827 = 9 kJ/mol